# Tautomeric equilibria (computed, gas phase, 298.15 K, ±0.03 eV)

tautomer A: tautomer B, ΔH (A to B) (eV), ΔG (A to B) (eV)
- COC1CCC(NC(=O)c2cnccn2)C1: COC1CCC(N=C(O)c2cnccn2)C1, 0.602, 0.611